Computed positions (Å), relaxed molecules. Atoms in the order of the SMILES, hydrogens last

Positions:
O1 -0.004 3.460 0.165
O2 -0.648 2.245 0.103
C3 0.080 1.217 0.060
C4 -0.541 -0.090 -0.009
C5 0.177 -1.168 -0.799
C6 0.161 -1.241 0.687
H7 1.154 1.376 0.078
H8 -1.620 -0.089 -0.021
H9 -0.450 -1.844 -1.358
H10 1.099 -0.889 -1.285
H11 -0.477 -1.969 1.161
H12 1.073 -1.011 1.217

SMILES: [O-]/[O+]=C/C1CC1


Positions:
C1 -1.396 -0.121 -1.445
P2 -0.618 -1.767 -1.245
C3 -1.907 -2.602 -0.234
C4 0.661 -1.389 0.080
C5 1.776 -0.641 -0.580
C6 2.079 0.627 -0.303
C7 1.372 1.426 0.749
C8 0.634 2.602 0.136
O9 0.487 2.813 -1.037
O10 0.142 3.421 1.091
C11 0.422 0.595 1.570
C12 0.124 -0.670 1.270
H13 -0.671 0.584 -1.848
H14 -1.784 0.270 -0.503
H15 -2.216 -0.211 -2.158
H16 -2.738 -2.870 -0.887
H17 -1.506 -3.525 0.186
H18 -2.288 -1.975 0.571
H19 1.014 -2.383 0.375
H20 2.326 -1.164 -1.352
H21 2.869 1.124 -0.849
H22 2.105 1.875 1.430
H23 -0.321 4.130 0.626
H24 -0.013 1.067 2.441
H25 -0.552 -1.214 1.918

SMILES: CP(C)[C@H]1C=C[C@@H](C(=O)O)C=C1